Conformers of BrBCBr (calculated, gas phase, atoms numbered as in the SMILES, hydrogens last, from a machine-learned potential, ±0.4 kJ/mol)

| conformer | shape | energy above the lowest (kJ/mol) |
| --- | --- | --- |
| 1 | Br1-B2-C3-Br4 -98° | 0.0 |
| 2 | Br1-B2-C3-Br4 180° | 7.2 |
| 3 | Br1-B2-C3-Br4 0° | 8.3 |